# Calculated tautomeric equilibria (isolated molecules, 298.15 K, from a machine-learned potential, ±2 kJ/mol)

tautomer A: tautomer B, ΔH (A to B) (kJ/mol), ΔG (A to B) (kJ/mol)
CS(=O)(=O)C1CC(C=O)CCC1=O: CS(=O)(=O)C1CC(=CO)CCC1=O, 25.0, 28.6
CS(=O)(=O)C1CC(C=O)CCC1=O: CS(=O)(=O)C1=C(O)CCC(C=O)C1, 10.4, 11.5
CS(=O)(=O)C1CC(C=O)CCC1=O: CS(=O)(=O)C1CC(C=O)CC=C1O, 29.0, 31.0
CS(=O)(=O)C1CC(C=O)CCC1=O: CS(=O)(=O)C1CC(=CO)CC=C1O, 62.9, 63.1
CS(=O)(=O)C1CC(CN)CCC1=O: CS(=O)(=O)C1CC(CN)CC=C1O, 32.5, 33.6
CS(=O)(=O)C1CC(CN)CCC1=O: CS(=O)(=O)C1=C(O)CCC(CN)C1, 10.5, 11.7